Calculated bond dissociation enthalpies of CCCc1cccs1 (gas phase, 298.15 K, ±1.9 kJ/mol)

bond	radicals formed	bond dissociation enthalpy (kJ/mol)
C-C	[CH2]C + [CH2]c1cccs1	312
C-H	CC[CH]c1cccs1 + [H]	356
C-C	[CH3] + [CH2]Cc1cccs1	377
C-H	C[CH]Cc1cccs1 + [H]	414
C-H	[CH2]CCc1cccs1 + [H]	425
C-C	[CH2]CC + [c]1cccs1	452
C-H	CCCc1c[c]cs1 + [H]	482
C-H	CCCc1[c]ccs1 + [H]	482
C-H	CCCc1cc[c]s1 + [H]	492